Conformers, computed (gas phase, atoms numbered as in the SMILES, hydrogens last, ±0.004 eV)

C[C@@H](CCCO)C(=O)N=[N+]=[N-]:

conformer: shape | ΔE (eV)
- 1: C1-C2-C3-C4 -160°; C2-C3-C4-C5 -62°; C3-C4-C5-O6 74°; C4-C5-O6-H22 -174°; C1-C2-C7-O8 -97° | 0.000
- 2: C1-C2-C3-C4 178°; C2-C3-C4-C5 56°; C3-C4-C5-O6 55°; C4-C5-O6-H22 179°; C1-C2-C7-O8 123° | 0.005
- 3: C1-C2-C3-C4 -174°; C2-C3-C4-C5 -180°; C3-C4-C5-O6 -179°; C4-C5-O6-H22 -63°; C1-C2-C7-O8 -96° | 0.024
- 4: C1-C2-C3-C4 -180°; C2-C3-C4-C5 176°; C3-C4-C5-O6 -62°; C4-C5-O6-H22 -68°; C1-C2-C7-O8 115° | 0.030
- 5: C1-C2-C3-C4 -178°; C2-C3-C4-C5 -179°; C3-C4-C5-O6 61°; C4-C5-O6-H22 64°; C1-C2-C7-O8 116° | 0.036

C#CC/C=C\CNC(C)=O:

- 1: C2-C3-C4-C5 102°; C4-C5-C6-N7 -62°; C5-C6-N7-C8 116°; C6-N7-C8-C9 -176° | 0.000
- 2: C2-C3-C4-C5 117°; C4-C5-C6-N7 106°; C5-C6-N7-C8 -84°; C6-N7-C8-C9 175° | 0.011
- 3: C2-C3-C4-C5 100°; C4-C5-C6-N7 -64°; C5-C6-N7-C8 179°; C6-N7-C8-C9 -177° | 0.032
- 4: C2-C3-C4-C5 -118°; C4-C5-C6-N7 115°; C5-C6-N7-C8 140°; C6-N7-C8-C9 177° | 0.044
- 5: C2-C3-C4-C5 -104°; C4-C5-C6-N7 109°; C5-C6-N7-C8 120°; C6-N7-C8-C9 -177° | 0.047

O=C(O)c1ccc2c(c1)CNCCCC2:

- 1: O1-C2-O3-H16 0°; O1-C2-C4-C5 180° | 0.000
- 2: O1-C2-O3-H16 0°; O1-C2-C4-C5 0° | 0.005
- 3: O1-C2-O3-H16 0°; O1-C2-C4-C5 -179° | 0.160
- 4: O1-C2-O3-H16 0°; O1-C2-C4-C5 0° | 0.165
- 5: O1-C2-O3-H16 0°; O1-C2-C4-C5 0° | 0.190